Calculated conformers (isolated molecules, atoms numbered as in the SMILES, hydrogens last, machine-learned potential, ±0.4 kJ/mol)

**O=[N+]([O-])C/C=C\CCl**

conformer: shape | ΔE (kJ/mol)
1: O1-N2-C4-C5 96°; N2-C4-C5-C6 91°; C5-C6-C7-Cl8 113° | 0.00
2: O1-N2-C4-C5 119°; N2-C4-C5-C6 -123°; C5-C6-C7-Cl8 122° | 4.25

**O=[N+]([O-])C/C=C/CP(=O)(O)O**

1: O1-N2-C4-C5 -169°; N2-C4-C5-C6 -99°; C5-C6-C7-P8 -91°; C6-C7-P8-O9 180°; C7-P8-O10-H18 -152°; hydrogen bond O11-H···O3 2.00 Å | 0.00
2: O1-N2-C4-C5 -63°; N2-C4-C5-C6 -118°; C5-C6-C7-P8 114°; C6-C7-P8-O9 52°; C7-P8-O10-H18 -149° | 7.07
3: O1-N2-C4-C5 -65°; N2-C4-C5-C6 -117°; C5-C6-C7-P8 114°; C6-C7-P8-O9 174°; C7-P8-O10-H18 137° | 8.42
4: O1-N2-C4-C5 59°; N2-C4-C5-C6 118°; C5-C6-C7-P8 116°; C6-C7-P8-O9 176°; C7-P8-O10-H18 -152° | 9.30

**O=[N+]([O-])C/C=C\CP(=O)(O)O**

1: O1-N2-C4-C5 -84°; N2-C4-C5-C6 94°; C5-C6-C7-P8 82°; C6-C7-P8-O9 -65°; C7-P8-O10-H18 -119° | 0.00
2: O1-N2-C4-C5 69°; N2-C4-C5-C6 -100°; C5-C6-C7-P8 111°; C6-C7-P8-O9 -175°; C7-P8-O10-H18 -41°; hydrogen bond O10-H···O1 1.87 Å | 0.02
3: O1-N2-C4-C5 -105°; N2-C4-C5-C6 -94°; C5-C6-C7-P8 118°; C6-C7-P8-O9 68°; C7-P8-O10-H18 -138°; hydrogen bond O11-H···O3 1.89 Å | 0.33
4: O1-N2-C4-C5 -99°; N2-C4-C5-C6 -93°; C5-C6-C7-P8 117°; C6-C7-P8-O9 68°; C7-P8-O10-H18 -145°; hydrogen bond O11-H···O3 1.91 Å | 0.36
5: O1-N2-C4-C5 86°; N2-C4-C5-C6 97°; C5-C6-C7-P8 96°; C6-C7-P8-O9 173°; C7-P8-O10-H18 -150° | 6.68

**O=[N+]([O-])C/C=C/CS**

1: O1-N2-C4-C5 65°; N2-C4-C5-C6 116°; C5-C6-C7-S8 117°; C6-C7-S8-H15 -58° | 0.00
2: O1-N2-C4-C5 112°; N2-C4-C5-C6 -116°; C5-C6-C7-S8 119°; C6-C7-S8-H15 -59° | 0.15
3: O1-N2-C4-C5 -108°; N2-C4-C5-C6 114°; C5-C6-C7-S8 1°; C6-C7-S8-H15 66° | 3.87
4: O1-N2-C4-C5 66°; N2-C4-C5-C6 116°; C5-C6-C7-S8 -115°; C6-C7-S8-H15 -68° | 4.03
5: O1-N2-C4-C5 -120°; N2-C4-C5-C6 118°; C5-C6-C7-S8 116°; C6-C7-S8-H15 69° | 5.10

**O=[N+]([O-])C/C=C\CS**

1: O1-N2-C4-C5 81°; N2-C4-C5-C6 -95°; C5-C6-C7-S8 111°; C6-C7-S8-H15 -66° | 0.00
2: O1-N2-C4-C5 -89°; N2-C4-C5-C6 93°; C5-C6-C7-S8 116°; C6-C7-S8-H15 -58° | 3.22
3: O1-N2-C4-C5 -94°; N2-C4-C5-C6 99°; C5-C6-C7-S8 88°; C6-C7-S8-H15 173° | 5.63
4: O1-N2-C4-C5 -114°; N2-C4-C5-C6 116°; C5-C6-C7-S8 -119°; C6-C7-S8-H15 -65° | 9.66
5: O1-N2-C4-C5 57°; N2-C4-C5-C6 128°; C5-C6-C7-S8 -106°; C6-C7-S8-H15 -165° | 10.34

**O=[N+]([O-])NC/C=C/CC(F)(F)F**

1: O1-N2-N4-C5 -157°; N2-N4-C5-C6 67°; N4-C5-C6-C7 118°; C6-C7-C8-C9 119°; C7-C8-C9-F10 179° | 0.00
2: O1-N2-N4-C5 26°; N2-N4-C5-C6 64°; N4-C5-C6-C7 113°; C6-C7-C8-C9 -122°; C7-C8-C9-F10 62° | 0.74
3: O1-N2-N4-C5 29°; N2-N4-C5-C6 71°; N4-C5-C6-C7 -1°; C6-C7-C8-C9 -116°; C7-C8-C9-F10 62° | 0.77
4: O1-N2-N4-C5 157°; N2-N4-C5-C6 178°; N4-C5-C6-C7 118°; C6-C7-C8-C9 118°; C7-C8-C9-F10 -62° | 1.72
5: O1-N2-N4-C5 157°; N2-N4-C5-C6 -180°; N4-C5-C6-C7 118°; C6-C7-C8-C9 -118°; C7-C8-C9-F10 -59° | 2.58